# Calculated vibrations (gas phase, harmonic)

## C1CCCC(SC[C@@H]2CCCSC2)CC1, C13H24S2

Vibrational wavenumbers, cm⁻¹: 30, 33, 48, 92, 116, 142, 148, 199, 209, 246, 257, 285, 301, 320, 332, 353, 376, 401, 416, 433, 468, 512, 522, 688, 722, 754, 758, 765, 797, 814, 841, 842, 849, 870, 882, 887, 949, 958, 967, 975, 1026, 1039, 1041, 1060, 1071, 1077, 1086, 1108, 1126, 1144, 1150, 1162, 1186, 1208, 1211, 1233, 1256, 1257, 1272, 1275, 1276, 1300, 1313, 1319, 1325, 1339, 1345, 1365, 1376, 1381, 1386, 1388, 1391, 1393, 1397, 1404, 1461, 1470, 1472, 1485, 1486, 1491, 1492, 1496, 1497, 1509, 1514, 3005, 3010, 3018, 3019, 3020, 3024, 3025, 3027, 3028, 3032, 3035, 3037, 3038, 3060, 3063, 3069, 3074, 3078, 3078, 3082, 3083, 3096, 3104, 3106
Zero-point energy: 926.1 kJ/mol
Entropy at 298.15 K (vibrations below 60 cm^-1 counted as 60): 527.5 J/(mol K)
Rotational constants (GHz): 0.829, 0.238, 0.211

## CO[C@@](O)(C=O)CS(C)(=O)=O, C5H10O5S

Vibrational wavenumbers, cm⁻¹: 43, 60, 103, 115, 144, 195, 201, 226, 236, 281, 286, 342, 356, 396, 452, 475, 513, 595, 635, 680, 722, 785, 815, 885, 946, 984, 992, 1062, 1085, 1107, 1163, 1186, 1215, 1225, 1258, 1292, 1353, 1368, 1391, 1432, 1454, 1465, 1469, 1476, 1510, 1521, 1791, 2974, 3032, 3067, 3083, 3115, 3151, 3160, 3170, 3198, 3642
Zero-point energy: 423.9 kJ/mol
Entropy at 298.15 K (vibrations below 60 cm^-1 counted as 60): 459.2 J/(mol K)
Rotational constants (GHz): 1.614, 0.683, 0.628

## COc1ccc(CO/C=C/C(F)F)cc1, C11H12F2O2

Vibrational wavenumbers, cm⁻¹: 24, 27, 45, 80, 105, 128, 147, 194, 242, 258, 307, 309, 353, 388, 420, 431, 473, 494, 519, 575, 599, 642, 670, 716, 766, 820, 823, 839, 853, 943, 971, 975, 982, 1026, 1037, 1069, 1081, 1086, 1130, 1183, 1183, 1194, 1214, 1224, 1243, 1279, 1288, 1305, 1338, 1350, 1367, 1368, 1402, 1446, 1456, 1480, 1507, 1508, 1518, 1557, 1632, 1668, 1716, 3023, 3041, 3092, 3095, 3110, 3161, 3166, 3188, 3188, 3209, 3222, 3226
Zero-point energy: 560.4 kJ/mol
Entropy at 298.15 K (vibrations below 60 cm^-1 counted as 60): 501.2 J/(mol K)
Rotational constants (GHz): 0.883, 0.298, 0.250

## COc1ccc(CO/C=C\C(F)F)cc1, C11H12F2O2

Vibrational wavenumbers, cm⁻¹: 10, 20, 29, 49, 89, 123, 140, 179, 241, 256, 268, 316, 344, 394, 421, 441, 468, 521, 550, 570, 597, 645, 715, 724, 758, 770, 825, 840, 855, 934, 951, 954, 984, 1024, 1035, 1074, 1081, 1107, 1124, 1131, 1176, 1183, 1194, 1214, 1242, 1249, 1283, 1306, 1339, 1357, 1374, 1383, 1403, 1456, 1478, 1480, 1507, 1511, 1517, 1556, 1631, 1666, 1728, 3023, 3038, 3092, 3114, 3134, 3162, 3170, 3172, 3185, 3209, 3222, 3225
Zero-point energy: 559.5 kJ/mol
Entropy at 298.15 K (vibrations below 60 cm^-1 counted as 60): 507.2 J/(mol K)
Rotational constants (GHz): 1.468, 0.207, 0.197

## CC(=O)OCC(=O)O/N=C\[S@@](C)=O, C6H9NO5S

Vibrational wavenumbers, cm⁻¹: 26, 31, 54, 68, 89, 94, 108, 139, 199, 220, 229, 272, 301, 320, 345, 373, 499, 517, 544, 575, 598, 640, 681, 700, 780, 860, 869, 912, 962, 974, 986, 1008, 1056, 1073, 1109, 1121, 1212, 1257, 1283, 1318, 1335, 1391, 1414, 1450, 1465, 1470, 1479, 1488, 1647, 1803, 1851, 3051, 3065, 3092, 3144, 3160, 3163, 3171, 3174, 3184
Zero-point energy: 415.1 kJ/mol
Entropy at 298.15 K (vibrations below 60 cm^-1 counted as 60): 512.7 J/(mol K)
Rotational constants (GHz): 0.930, 0.568, 0.407

## C/N=C(\CCCO)C(C)C, C8H17NO

Vibrational wavenumbers, cm⁻¹: 35, 61, 78, 116, 146, 167, 189, 219, 236, 250, 267, 304, 332, 382, 396, 468, 490, 576, 692, 710, 842, 869, 904, 933, 945, 977, 1012, 1056, 1072, 1092, 1123, 1132, 1142, 1158, 1167, 1204, 1230, 1252, 1276, 1320, 1340, 1355, 1388, 1394, 1404, 1417, 1441, 1458, 1480, 1489, 1492, 1496, 1500, 1507, 1518, 1530, 1533, 1725, 3009, 3022, 3028, 3031, 3037, 3039, 3052, 3056, 3090, 3095, 3107, 3108, 3110, 3114, 3129, 3135, 3861
Zero-point energy: 641.9 kJ/mol
Entropy at 298.15 K (vibrations below 60 cm^-1 counted as 60): 462.0 J/(mol K)
Rotational constants (GHz): 1.972, 0.785, 0.696